## Calculated acidities (isolated molecules, 298.15 K, machine-learned potential, ±0.02 eV)

### CSN1CC(N)CC1=O

ion formed: atom; deprotonation enthalpy (eV)
- CSN1CC(N)[CH-]C1=O: C; 15.851
- CSN1CC([NH-])CC1=O: N; 16.446

### CC(C)(C)C1CCCC1C=O

- CC(C)(C)C1CCC[C-]1C=O: C; 15.656

### COCNS(=O)(=O)CC#N

- COC[N-]S(=O)(=O)CC#N: N; 14.358
- COCNS(=O)(=O)[CH-]C#N: C; 14.658

### COC(=O)C1CCC(C(C)C)CC1

- COC(=O)[C-]1CCC(C(C)C)CC1: C; 16.083